## Computed geometry and vibrations (gas phase, Å, at the energy minimum)

### C#C[C@H]1CCC[C@H](N(C)C)C1, C10H17N

Harmonic vibrations (cm^-1): 55, 80, 122, 140, 199, 233, 240, 285, 343, 352, 387, 417, 468, 486, 495, 516, 543, 641, 644, 668, 788, 804, 867, 892, 917, 936, 966, 1030, 1050, 1061, 1069, 1076, 1107, 1119, 1140, 1153, 1183, 1216, 1241, 1264, 1296, 1301, 1311, 1337, 1357, 1368, 1380, 1383, 1400, 1401, 1441, 1474, 1485, 1489, 1494, 1500, 1504, 1516, 1516, 1534, 2167, 2900, 2933, 2940, 3024, 3037, 3041, 3043, 3054, 3084, 3087, 3089, 3093, 3100, 3109, 3135, 3138, 3463
Zero-point energy: 665 kJ/mol
Entropy at 298.15 K (vibrations below 60 cm^-1 counted as 60): 433.5 J/(mol K)
Rotational constants (GHz): 1.787, 0.787, 0.623

28
C#C[C@H]1CCC[C@H](N(C)C)C1 C10H17N
C -1.4648 3.7987 1.0629
C -1.1807 2.7058 0.6380
C -0.8057 1.3949 0.1100
C -0.8441 1.3851 -1.4237
C -0.3965 0.0374 -1.9795
C 0.9743 -0.3487 -1.4339
C 0.9714 -0.4004 0.0952
N 0.0510 -1.4259 0.5981
C 0.3967 -2.7458 0.0962
C 0.0302 -1.4603 2.0517
C 0.5871 0.9884 0.6067
H -1.7239 4.7557 1.4417
H -1.5239 0.6561 0.4748
H -1.8493 1.6330 -1.7654
H -0.1779 2.1730 -1.7873
H -0.3642 0.0816 -3.0689
H -1.1238 -0.7291 -1.7052
H 1.7075 0.4052 -1.7322
H 1.3137 -1.2903 -1.8620
H 1.9953 -0.6262 0.4442
H 1.4424 -3.0170 0.3128
H -0.2501 -3.4839 0.5662
H 0.2412 -2.8057 -0.9776
H 1.0365 -1.5831 2.4836
H -0.5833 -2.2983 2.3764
H -0.4094 -0.5529 2.4571
H 1.3185 1.7059 0.2278
H 0.6317 1.0471 1.6922

### CS(=O)(=O)c1ccon1, C4H5NO3S

Harmonic vibrations (cm^-1): 16, 132, 166, 195, 300, 310, 346, 402, 513, 561, 607, 691, 784, 789, 892, 916, 940, 961, 981, 1002, 1064, 1148, 1190, 1261, 1359, 1388, 1424, 1454, 1457, 1459, 1587, 3068, 3174, 3192, 3278, 3301
Zero-point energy: 253 kJ/mol
Entropy at 298.15 K (vibrations below 60 cm^-1 counted as 60): 377.3 J/(mol K)
Rotational constants (GHz): 3.149, 1.067, 0.948

14
CS(=O)(=O)c1ccon1 C4H5NO3S
C 1.2407 -1.3466 1.3465
S -0.4084 -0.9970 0.8497
O -1.1340 -0.4641 1.9606
O -0.9299 -2.1123 0.1231
C -0.2045 0.3205 -0.3095
C -1.2403 0.9791 -1.0212
C -0.5548 1.8856 -1.7534
O 0.7653 1.7943 -1.5178
N 0.9823 0.7880 -0.5902
H 1.6701 -0.4627 1.8066
H 1.8138 -1.6633 0.4810
H 1.1467 -2.1553 2.0683
H -2.2971 0.7959 -0.9811
H -0.8500 2.6379 -2.4625

### OCSCOC(F)(F)F, C3H5F3O2S

Harmonic vibrations (cm^-1): 18, 43, 99, 142, 172, 232, 312, 336, 440, 441, 446, 606, 625, 675, 712, 818, 880, 900, 988, 1056, 1077, 1195, 1195, 1253, 1279, 1304, 1335, 1384, 1403, 1496, 1497, 3055, 3079, 3142, 3148, 3828
Zero-point energy: 243 kJ/mol
Entropy at 298.15 K (vibrations below 60 cm^-1 counted as 60): 410.5 J/(mol K)
Rotational constants (GHz): 2.576, 0.712, 0.651

14
OCSCOC(F)(F)F C3H5F3O2S
O -0.4964 -2.4476 -0.0195
C 0.7230 -1.8973 -0.4413
S 1.5051 -0.8258 0.7903
C 0.2565 0.4402 0.8470
O 0.3588 1.2566 -0.3349
C -0.6569 2.1150 -0.5054
F -1.8292 1.4949 -0.6781
F -0.4105 2.8421 -1.5776
F -0.8107 2.9371 0.5393
H -0.3318 -2.9746 0.7661
H 0.5115 -1.3152 -1.3334
H 1.4716 -2.6558 -0.6743
H 0.4382 1.0485 1.7296
H -0.7292 -0.0182 0.8920